Computed reaction energies (isolated molecules, 298.15 K, from a machine-learned potential, ±2 kJ/mol)

reaction: heat of reaction (kJ/mol) | ΔG (kJ/mol)
C1CC(C2CO2)=NO1 + water, O -> OCC(O)C1=NOCC1: -108.7 | -61.5
C1CC(C2CO2)=NO1 + chlorine, ClCl -> ClC1CC(C2CO2)=NO1 + hydrogen chloride, Cl: -135.3 | -132.0